Calculated positions (Å) and forces (eV/Å, ±0.009), one bond to hydrogen stretched or pressed. Atoms in the order of the SMILES, hydrogens last

molecule,bond,relaxed length (Å),length (Å),"force on H, away from its neighbour (eV/Å)",energy above the relaxed shape (eV)
BrC1=C[C@H](c2ccccc2)C1,C9–H17,1.081,0.995,3.864,0.153
O/N=C/C[C@H]1CO1,C6–H13,1.083,1.299,-4.085,0.545
C=C[C@@H](C[C@@H](C=C)B(O)O)C(=O)O,C7–H23,1.082,1.407,-4.711,1.030
N#Cc1ccc(/C=C/[C@H](O)Br)cc1,C5–H15,1.079,1.296,-4.203,0.554
C[Si](C)(C)c1ccc([SiH3])[nH]1,Si9–H24,1.479,1.776,-2.829,0.519
C=C/C=C/C=N/SC,C5–H14,1.093,1.313,-3.776,0.512

BrC1=C[C@H](c2ccccc2)C1

20
positions, forces
Br 0.850 -3.893 2.395 0.000 0.010 0.000
C 0.675 -2.108 1.868 0.000 -0.015 -0.007
C -0.295 -1.202 2.016 0.002 -0.009 0.012
C 0.508 -0.124 1.302 0.001 0.026 0.004
C -0.067 0.440 0.036 0.014 0.018 0.003
C 0.067 1.796 -0.259 -0.014 -0.035 -0.012
C -0.441 2.320 -1.445 0.001 -0.002 -0.007
C -1.091 1.491 -2.351 0.064 0.027 0.110
C -1.231 0.136 -2.063 1.735 2.224 2.387
C -0.724 -0.384 -0.879 0.023 0.070 0.030
C 1.632 -1.214 1.128 0.021 0.005 0.013
H -1.277 -1.210 2.461 -0.001 0.002 0.001
H 0.827 0.684 1.963 -0.003 -0.013 -0.006
H 0.572 2.445 0.444 0.002 0.005 0.004
H -0.328 3.373 -1.658 0.002 0.023 -0.001
H -1.487 1.895 -3.270 -0.011 0.003 -0.024
H -1.698 -0.463 -2.706 -1.813 -2.328 -2.495
H -0.843 -1.437 -0.657 -0.003 -0.008 -0.006
H 2.571 -1.002 1.638 -0.015 -0.004 -0.008
H 1.819 -1.490 0.092 -0.003 0.000 0.002

O/N=C/C[C@H]1CO1

14
positions, forces
O 0.104 0.855 -3.320 -0.001 -0.001 0.005
N 0.332 -0.095 -2.315 0.002 -0.005 -0.025
C 0.355 0.460 -1.170 -0.007 0.024 0.025
C 0.573 -0.381 0.043 0.021 -0.007 0.016
C -0.597 -0.292 0.983 -0.117 -0.097 0.004
C -0.413 -0.275 2.431 -2.888 -0.975 2.043
O -0.703 0.931 1.718 0.055 -0.158 0.207
H 0.115 0.321 -4.117 0.000 -0.004 -0.002
H 0.202 1.532 -1.067 0.002 -0.002 -0.005
H 0.729 -1.415 -0.266 -0.005 -0.010 -0.001
H 1.465 -0.038 0.571 0.000 0.001 -0.004
H -1.545 -0.645 0.593 0.003 -0.006 -0.001
H -1.366 -0.693 3.208 3.031 1.278 -2.423
H 0.590 -0.335 2.833 -0.097 -0.037 0.161

C=C[C@@H](C[C@@H](C=C)B(O)O)C(=O)O

26
positions, forces
C 1.377 3.444 -0.836 0.007 0.014 0.031
C 0.782 2.618 0.023 0.014 -0.001 -0.028
C 0.060 1.373 -0.400 -0.005 -0.017 0.012
C 0.763 0.117 0.154 0.026 -0.006 -0.005
C 0.020 -1.205 -0.167 0.010 0.061 0.054
C 1.012 -2.329 -0.271 -0.319 0.104 -0.480
C 1.202 -3.068 -1.364 -2.143 0.748 -3.224
B -1.055 -1.573 0.946 -0.023 0.009 -0.017
O -0.587 -2.085 2.118 0.004 -0.018 0.030
O -2.402 -1.409 0.817 0.000 0.008 -0.016
C -1.381 1.379 0.040 0.007 0.001 -0.013
O -2.319 1.098 -0.667 -0.004 0.001 0.001
O -1.520 1.662 1.345 -0.002 -0.001 0.006
H 1.346 3.265 -1.902 -0.004 -0.001 -0.006
H 1.912 4.318 -0.492 -0.012 -0.015 -0.010
H 0.823 2.813 1.087 0.001 0.004 0.011
H 0.037 1.309 -1.487 0.002 0.001 -0.003
H 1.754 0.094 -0.301 -0.018 -0.001 0.006
H 0.908 0.225 1.231 -0.003 0.010 0.001
H -0.466 -1.094 -1.141 0.021 -0.034 -0.002
H 1.592 -2.534 0.621 0.062 -0.075 -0.014
H 1.930 -3.866 -1.382 -0.103 -0.039 -0.285
H 0.459 -2.843 -2.537 2.479 -0.748 3.935
H -1.301 -2.268 2.733 0.010 0.002 -0.001
H -2.656 -0.952 0.010 0.004 -0.012 0.013
H -2.458 1.560 1.552 -0.007 0.005 0.003

N#Cc1ccc(/C=C/[C@H](O)Br)cc1

21
positions, forces
N 2.057 5.213 0.766 0.016 0.042 0.005
C 1.592 4.160 0.640 -0.011 -0.060 -0.010
C 1.015 2.857 0.482 -0.057 -0.023 0.015
C 1.808 1.791 0.046 0.177 -0.164 -0.088
C 1.251 0.533 -0.106 2.170 -2.786 -1.073
C -0.104 0.312 0.169 0.125 -0.252 -0.095
C -0.741 -0.998 0.005 -0.026 -0.009 0.012
C -0.238 -2.013 -0.703 0.009 -0.036 -0.036
C -0.922 -3.320 -0.843 -0.015 0.025 0.017
O -2.130 -3.328 -0.186 -0.003 -0.015 0.001
Br 0.299 -4.721 -0.096 0.002 0.003 0.002
C -0.879 1.385 0.620 0.060 0.057 0.010
C -0.333 2.650 0.773 0.009 -0.007 -0.006
H 2.855 1.955 -0.161 -0.001 0.013 0.001
H 2.005 -0.451 -0.485 -2.422 3.203 1.242
H -1.703 -1.129 0.484 0.001 0.002 -0.004
H 0.704 -1.935 -1.229 -0.025 0.000 0.009
H -1.000 -3.636 -1.881 0.004 -0.002 -0.004
H -2.547 -4.183 -0.317 -0.001 0.004 -0.001
H -1.924 1.222 0.848 -0.001 -0.013 -0.009
H -0.939 3.474 1.116 -0.011 0.015 0.008

C[Si](C)(C)c1ccc([SiH3])[nH]1

25
positions, forces
C -0.393 -0.808 -2.399 0.007 0.033 -0.022
Si 0.918 -0.053 -1.299 -0.007 0.010 -0.023
C 1.324 1.666 -1.905 0.006 -0.022 0.023
C 2.460 -1.098 -1.283 0.011 -0.002 0.002
C 0.234 0.015 0.430 -0.048 0.001 0.011
C 0.880 0.095 1.655 0.018 0.005 0.004
C -0.099 0.146 2.672 -0.019 -0.002 0.073
C -1.346 0.094 2.070 -0.093 0.000 -0.159
Si -3.051 0.102 2.778 -1.577 -0.109 -1.941
N -1.110 0.019 0.716 0.046 -0.002 -0.006
H -0.033 -0.886 -3.426 -0.002 0.001 0.015
H -1.298 -0.198 -2.424 0.007 -0.009 0.002
H -0.667 -1.809 -2.064 -0.009 -0.023 0.008
H 0.436 2.299 -1.913 -0.006 0.010 -0.004
H 1.731 1.640 -2.918 -0.001 -0.001 -0.008
H 2.063 2.138 -1.257 0.000 0.004 -0.003
H 2.243 -2.114 -0.953 0.000 -0.003 0.003
H 2.907 -1.150 -2.277 -0.001 0.007 0.006
H 3.206 -0.679 -0.605 -0.005 -0.005 -0.007
H 1.948 0.113 1.794 -0.006 -0.003 0.006
H 0.078 0.208 3.733 0.008 0.002 0.003
H -3.286 -1.061 3.655 -0.059 0.008 -0.078
H -3.315 1.327 3.556 -0.056 -0.011 -0.076
H -4.185 0.029 1.413 1.823 0.115 2.161
H -1.836 -0.048 0.025 -0.037 -0.003 0.010

C=C/C=C/C=N/SC

17
positions, forces
C -0.276 3.868 -1.735 -0.025 -0.008 -0.050
C 0.099 2.944 -0.842 0.018 -0.024 0.044
C -0.265 1.546 -0.937 -0.001 0.050 -0.028
C 0.108 0.614 -0.039 -0.171 -0.023 -0.254
C -0.268 -0.775 -0.162 -1.746 -1.086 -2.378
N 0.111 -1.628 0.722 -0.223 0.112 -0.400
S -0.367 -3.230 0.504 -0.002 0.017 -0.004
C 0.405 -3.922 1.961 0.014 0.000 0.031
H -0.883 3.602 -2.591 0.009 0.004 0.017
H 0.015 4.902 -1.633 0.004 0.008 0.007
H 0.707 3.233 0.008 0.002 0.007 0.003
H -0.871 1.250 -1.789 0.010 -0.020 0.025
H 0.711 0.880 0.820 0.010 -0.034 0.023
H -0.999 -1.112 -1.199 2.104 1.002 2.971
H 0.174 -4.985 1.958 0.002 0.011 -0.006
H -0.003 -3.463 2.858 -0.002 -0.008 0.001
H 1.481 -3.781 1.922 -0.003 -0.010 -0.002